Computed bond lengths and angles (gas phase, atoms numbered as in the SMILES, hydrogens last)

Nc1nc(C=O)co1

bond	length (Å)
N1-C2	1.364
C2:N3	1.290
N3:C4	1.397
C4-C5	1.465
C5=O6	1.211
C4:C7	1.352
C7:O8	1.371
O8:C2	1.355

angle	value (degrees)
N1-C2-N3	128.4
N1-C2-O8	116.2
N3-C2-O8	115.3
C2-N3-C4	103.4
N3-C4-C5	121.9
N3-C4-C7	109.6
C5-C4-C7	128.6
C4-C5-O6	123.5
C4-C7-O8	107.6
C7-O8-C2	104.1

Nc1nc(CO)co1

bond	length (Å)
N1-C2	1.366
C2:N3	1.292
N3:C4	1.400
C4-C5	1.487
C5-O6	1.417
C4:C7	1.344
C7:O8	1.385
O8:C2	1.345

angle	value (degrees)
N1-C2-N3	128.0
N1-C2-O8	116.4
N3-C2-O8	115.5
C2-N3-C4	103.6
N3-C4-C5	119.4
N3-C4-C7	109.3
C5-C4-C7	131.4
C4-C5-O6	111.3
C4-C7-O8	107.9
C7-O8-C2	103.7

Nc1nc(O)co1

bond	length (Å)
N1-C2	1.366
C2:N3	1.296
N3:C4	1.383
C4-O5	1.344
C4:C6	1.347
C6:O7	1.396
O7:C2	1.336

angle	value (degrees)
N1-C2-N3	127.4
N1-C2-O7	116.9
N3-C2-O7	115.7
C2-N3-C4	103.1
N3-C4-O5	120.8
N3-C4-C6	110.9
O5-C4-C6	128.4
C4-C6-O7	106.2
C6-O7-C2	104.2

O=C(O)c1coc(-c2ccccc2)n1

bond	length (Å)
O1=C2	1.199
C2-O3	1.341
C2-C4	1.477
C4:C5	1.351
C5:O6	1.359
O6:C7	1.359
C7-C8	1.457
C8:C9	1.395
C9:C10	1.389
C10:C11	1.391
C11:C12	1.392
C12:C13	1.387
C7:N14	1.297
N14:C4	1.387
C13:C8	1.396

angle	value (degrees)
O1-C2-O3	122.7
O1-C2-C4	123.7
O3-C2-C4	113.6
C2-C4-C5	129.1
C2-C4-N14	121.7
C5-C4-N14	109.2
C4-C5-O6	107.6
C5-O6-C7	105.2
O6-C7-C8	118.1
O6-C7-N14	113.3
C8-C7-N14	128.5
C7-C8-C9	120.7
C7-C8-C13	119.2
C9-C8-C13	120.1

O=C(O)c1coc(C(F)(F)F)n1

bond	length (Å)
O1=C2	1.198
C2-O3	1.339
C2-C4	1.479
C4:C5	1.353
C5:O6	1.360
O6:C7	1.346
C7-C8	1.502
C8-F9	1.321
C8-F10	1.331
C8-F11	1.332
C7:N12	1.286
N12:C4	1.390

angle	value (degrees)
O1-C2-O3	122.9
O1-C2-C4	122.9
O3-C2-C4	114.2
C2-C4-C5	128.9
C2-C4-N12	122.0
C5-C4-N12	109.1
C4-C5-O6	107.8
C5-O6-C7	104.2
O6-C7-C8	116.8
O6-C7-N12	115.2
C8-C7-N12	128.0
C7-C8-F9	110.3
C7-C8-F10	110.6
C7-C8-F11	110.6

O=C(O)c1coc(C2CC2)n1

bond	length (Å)
O1=C2	1.200
C2-O3	1.342
C2-C4	1.476
C4:C5	1.349
C5:O6	1.363
O6:C7	1.356
C7-C8	1.460
C8-C9	1.511
C9-C10	1.491
C7:N11	1.294
N11:C4	1.391
C10-C8	1.510

angle	value (degrees)
O1-C2-O3	122.6
O1-C2-C4	123.9
O3-C2-C4	113.5
C2-C4-C5	129.3
C2-C4-N11	121.5
C5-C4-N11	109.3
C4-C5-O6	107.5
C5-O6-C7	105.1
O6-C7-C8	117.5
O6-C7-N11	113.7
C8-C7-N11	128.8
C7-C8-C9	118.0
C7-C8-C10	118.1
C9-C8-C10	59.2